Reaction energies (computed, isolated molecules, 298.15 K, machine-learned potential, ±4 kJ/mol)

reaction: type; ΔH (kJ/mol); Gibbs energy of reaction (kJ/mol)
- O=C(Cc1ccccc1)C(O)[N+](=O)[O-] + [H][H] → O=[N+]([O-])C(O)C(O)Cc1ccccc1: hydrogenation of the C=O bond; -79.6; -42.4
- O=C(Cc1ccccc1)C(O)[N+](=O)[O-] + 3 [H][H] → NC(O)C(=O)Cc1ccccc1 + 2 O: reduction of the nitro group with hydrogen; -459.4; -447.2
- O=C(Cc1ccccc1)C(O)[N+](=O)[O-] + ClCl → O=C(C(Cl)c1ccccc1)C(O)[N+](=O)[O-] + Cl: chlorination of a saturated carbon; -102.8; -99.8
- O=C(Cc1ccccc1)C(O)[N+](=O)[O-] + ClCl → O=C(Cc1cccc(Cl)c1)C(O)[N+](=O)[O-] + Cl: chlorination of the aromatic ring; -120.6; -117.5
- O=C(Cc1ccccc1)C(O)[N+](=O)[O-] + C#N → N#CC(O)(Cc1ccccc1)C(O)[N+](=O)[O-]: addition of hydrogen cyanide to the carbonyl group; -42.9; 6.8
- O=C(Cc1ccccc1)C(O)[N+](=O)[O-] + O[N+](=O)[O-] → O=C(Cc1ccc([N+](=O)[O-])cc1)C(O)[N+](=O)[O-] + O: nitration of the aromatic ring with nitric acid; -121.8; -115.3
- O=C(Cc1ccccc1)C(O)[N+](=O)[O-] + CN → CN=C(Cc1ccccc1)C(O)[N+](=O)[O-] + O: imine formation with methylamine; -17.2; -12.8
- O=C(Cc1ccccc1)C(O)[N+](=O)[O-] + C → CC(O)[N+](=O)[O-] + O=CCc1ccccc1: exchange of groups with methane; 24.2; 9.8